# Electron affinities of radicals (computed, gas phase, 298.15 K, machine-learned potential, ±0.5 kcal/mol)

radical,anion,electron affinity (kcal/mol)
[O]N1CCC([N+](=O)[O-])C1,O=[N+]([O-])C1CCN([O-])C1,27.4
COc1ncc(C[NH])cn1,COc1ncc(C[NH-])cn1,30.8